**Computed bonds broken and formed (gas phase, 298.15 K, bond dissociation enthalpies in kJ/mol, ±2 kJ/mol)**

Cc1ccc(Br)nc1N + Cl -> Cc1c(Cl)cc(Br)nc1N + [H][H]: ΔH 64.0 kJ/mol
  broken: C-H in Cc1ccc(Br)nc1N 470.0, Cl-H in Cl 431.1
  formed: C-Cl in Cc1c(Cl)cc(Br)nc1N 401.7, H-H in [H][H] 435.4

N#CCCC(N)=NO + Cl -> N#CCCl + CC(N)=NO: ΔH 55.3 kJ/mol
  broken: C-C in N#CCCC(N)=NO 308.9, Cl-H in Cl 431.1
  formed: C-Cl in N#CCCl 297.3, C-H in CC(N)=NO 387.4